Reaction enthalpies from bond strengths (calculated, isolated molecules, 298.15 K, bond dissociation enthalpies in kJ/mol, ±1.9 kJ/mol)

CSC(C)CCCl + S (hydrogen sulfide) -> CS (methanethiol) + CSCCCCl; broken C-C in CSC(C)CCCl 345.2, S-H in S (hydrogen sulfide) 380.5; formed C-S in CS (methanethiol) 311.1, C-H in CSCCCCl 388.2; ΔH 725.7 - 699.3 = 26.4 kJ/mol

CSC(C)CCF + Br (hydrogen bromide) -> CSC(C)CBr + CF (fluoromethane); broken C-C in CSC(C)CCF 380.6, Br-H in Br (hydrogen bromide) 364.7; formed C-Br in CSC(C)CBr 296.0, C-H in CF (fluoromethane) 422.7; ΔH 745.3 - 718.7 = 26.6 kJ/mol